Bond dissociation enthalpy by substituent, computed (gas phase, 298.15 K, ±0.5 kcal/mol)

substituent  molecule              product                      bond dissociation enthalpy (kcal/mol)
H            COc1ccccc1 (anisole)  COc1c[c]ccc1 + [H]           112.4
phenyl       COc1ccccc1-c1ccccc1   COc1c[c]ccc1-c1ccccc1 + [H]  112.6
vinyl        C=Cc1ccccc1OC         C=Cc1cc[c]cc1OC + [H]        112.6
ethynyl      C#Cc1ccccc1OC         C#Cc1cc[c]cc1OC + [H]        112.6
carbamoyl    COc1ccccc1C(N)=O      COc1c[c]ccc1C(N)=O + [H]     112.7

substituent    molecule             product                      bond dissociation enthalpy (kcal/mol)
dimethylamino  CN(C)CC(N)CO         CN(C)C[CH]CO + [NH2]         87.4
acetamido      CC(=O)NCC(N)CO       CC(=O)NC[CH]CO + [NH2]       87.6
nitro          NC(CO)C[N+](=O)[O-]  [NH2] + O=[N+]([O-])C[CH]CO  87.7
chloro         NC(CO)CCl            [NH2] + OC[CH]CCl            88.5
ethynyl        C#CCC(N)CO           C#CC[CH]CO + [NH2]           90.3

substituent  molecule              product                      bond dissociation enthalpy (kcal/mol)
cyclopropyl  CSc1cc(C2CC2)n[nH]1   CSC1=CC(C2CC2)=N[N]1 + [H]   94.5
isopropyl    CSc1cc(C(C)C)n[nH]1   CSC1=CC(C(C)C)=N[N]1 + [H]   96.5
H            CSc1ccn[nH]1          CSC1=CC=N[N]1 + [H]          97.3
carboxy      CSc1cc(C(=O)O)n[nH]1  CSC1=CC(C(=O)O)=N[N]1 + [H]  97.5
formyl       CSc1cc(C=O)n[nH]1     CSC1=CC(C=O)=N[N]1 + [H]     98.2